## Computed effects of one substituent (gas phase, 298.15 K, ±0.02 eV)

### Bond dissociation enthalpy

substituent: molecule, product, bond dissociation enthalpy (eV)
fluoro: CS(=O)(=O)N1CCOC(F)C1, CS(=O)(=O)N1[CH]COC(F)C1 + [H], 4.131
cyano: CS(=O)(=O)N1CCOC(C#N)C1, CS(=O)(=O)N1[CH]COC(C#N)C1 + [H], 4.131
methyl: CC1CN(S(C)(=O)=O)CCO1, CC1CN(S(C)(=O)=O)[CH]CO1 + [H], 4.141
H: CS(=O)(=O)N1CCOCC1, CS(=O)(=O)N1[CH]COCC1 + [H], 4.141
acetyl: CC(=O)C1CN(S(C)(=O)=O)CCO1, CC(=O)C1CN(S(C)(=O)=O)[CH]CO1 + [H], 4.142
methylthio: CSC1CN(S(C)(=O)=O)CCO1, CSC1CN(S(C)(=O)=O)[CH]CO1 + [H], 4.146
ethynyl: C#CC1CN(S(C)(=O)=O)CCO1, C#CC1CN(S(C)(=O)=O)[CH]CO1 + [H], 4.151
mercapto: CS(=O)(=O)N1CCOC(S)C1, CS(=O)(=O)N1[CH]COC(S)C1 + [H], 4.153
methoxycarbonyl: COC(=O)C1CN(S(C)(=O)=O)CCO1, COC(=O)C1CN(S(C)(=O)=O)[CH]CO1 + [H], 4.172
acetamido: CC(=O)NC1CN(S(C)(=O)=O)CCO1, CC(=O)NC1CN(S(C)(=O)=O)[CH]CO1 + [H], 4.173
carbamoyl: CS(=O)(=O)N1CCOC(C(N)=O)C1, CS(=O)(=O)N1[CH]COC(C(N)=O)C1 + [H], 4.205
amino: CS(=O)(=O)N1CCOC(N)C1, CS(=O)(=O)N1[CH]COC(N)C1 + [H], 4.206

substituent: molecule, product, bond dissociation enthalpy (eV)
amino: NCOC(=O)C(O)C1CC1, NCO[C]=O + O[CH]C1CC1, 3.826
aminomethyl: NCCOC(=O)C(O)C1CC1, NCCO[C]=O + O[CH]C1CC1, 3.852
methyl: CCOC(=O)C(O)C1CC1, CCO[C]=O + O[CH]C1CC1, 3.871
cyclopropyl: O=C(OCC1CC1)C(O)C1CC1, O=[C]OCC1CC1 + O[CH]C1CC1, 3.874
tert-butyl: CC(C)(C)COC(=O)C(O)C1CC1, CC(C)(C)CO[C]=O + O[CH]C1CC1, 3.879
bromo: O=C(OCBr)C(O)C1CC1, O=[C]OCBr + O[CH]C1CC1, 3.881
H: COC(=O)C(O)C1CC1, CO[C]=O + O[CH]C1CC1, 3.882
chloro: O=C(OCCl)C(O)C1CC1, O=[C]OCCl + O[CH]C1CC1, 3.891
ethynyl: C#CCOC(=O)C(O)C1CC1, C#CCO[C]=O + O[CH]C1CC1, 3.891
mercapto: O=C(OCS)C(O)C1CC1, O=[C]OCS + O[CH]C1CC1, 3.905
trifluoromethyl: O=C(OCC(F)(F)F)C(O)C1CC1, O=[C]OCC(F)(F)F + O[CH]C1CC1, 3.911
nitro: O=C(OC[N+](=O)[O-])C(O)C1CC1, O=[C]OC[N+](=O)[O-] + O[CH]C1CC1, 3.998

### Deprotonation enthalpy

substituent: molecule, product, deprotonation enthalpy (eV)
4-nitrophenyl: O=C(CO)C(O)c1ccc([N+](=O)[O-])cc1, O=C([CH-]O)C(O)c1ccc([N+](=O)[O-])cc1, 14.720
cyanomethyl: N#CCC(O)C(=O)CO, N#CCC(O)C(=O)[CH-]O, 14.741
trifluoromethyl: O=C(CO)C(O)C(F)(F)F, O=C([CH-]O)C(O)C(F)(F)F, 14.744
chloro: O=C(CO)C(O)Cl, O=C([CH-]O)C(O)Cl, 14.770
4-(trifluoromethyl)phenyl: O=C(CO)C(O)c1ccc(C(F)(F)F)cc1, O=C([CH-]O)C(O)c1ccc(C(F)(F)F)cc1, 14.871
dihydroxyboryl: O=C(CO)C(O)B(O)O, O=C([CH-]O)C(O)B(O)O, 15.046
hydroxymethyl: O=C(CO)C(O)CO, O=C([CH-]O)C(O)CO, 15.047
propargyl: C#CCC(O)C(=O)CO, C#CCC(O)C(=O)[CH-]O, 15.099
2-furyl: O=C(CO)C(O)c1ccco1, O=C([CH-]O)C(O)c1ccco1, 15.116
allyl: C=CCC(O)C(=O)CO, C=CCC(O)C(=O)[CH-]O, 15.193
amino: NC(O)C(=O)CO, NC(O)C(=O)[CH-]O, 15.209
ethyl: CCC(O)C(=O)CO, CCC(O)C(=O)[CH-]O, 15.267